Computed geometry of F[C@@H](CS)C(F)(F)F, C3H4F4S (gas phase, Å, at the energy minimum):

Rotational constants (GHz): 3.293, 0.945, 0.861

12
C3H4F4S
S -0.3267 -0.0135 -2.5819
H 0.7922 -1.2593 -0.1851
H -1.5062 -0.5808 -2.3099
H -0.7897 1.3191 -0.6194
C 0.0531 -0.5121 0.1021
C -0.0239 0.6046 -0.9113
F -0.4494 0.9054 1.9308
H 0.9334 1.1207 -0.9529
C 0.4151 -0.0070 1.4904
F 1.6283 0.5555 1.4597
F -1.1722 -1.1309 0.2063
F 0.4460 -1.0017 2.3713